Bonds broken and formed (computed, isolated molecules, 298.15 K, bond dissociation enthalpies in kcal/mol, machine-learned potential, ±0.6 kcal/mol):

NC(=O)CC(Cl)CCC(F)(F)F + chlorine, ClCl → NC(=O)Cl + FC(F)(F)CCC(Cl)CCl: ΔH -22.9 kcal/mol
  broken: C-C in NC(=O)CC(Cl)CCC(F)(F)F 87.3, Cl-Cl in chlorine, ClCl 57.8
  formed: C-Cl in NC(=O)Cl 84.4, C-Cl in FC(F)(F)CCC(Cl)CCl 83.6

NC(=O)CC(O)CCBr + chlorine, ClCl → NC(=O)CC(O)(Cl)CCBr + hydrogen chloride, Cl: ΔH -34.9 kcal/mol
  broken: C-H in NC(=O)CC(O)CCBr 93.7, Cl-Cl in chlorine, ClCl 57.8
  formed: C-Cl in NC(=O)CC(O)(Cl)CCBr 83.4, H-Cl in hydrogen chloride, Cl 103.0

NC(=O)CCC(N)CCO + ammonia, N → NCC(N)CCO + acetamide, CC(N)=O: ΔH 10.2 kcal/mol
  broken: C-C in NC(=O)CCC(N)CCO 88.0, N-H in ammonia, N 107.2
  formed: C-N in NCC(N)CCO 86.5, C-H in acetamide, CC(N)=O 98.5

NC(CCC1CC1)Cc1ccccc1 + hydrogen chloride, Cl → ClCCC1CC1 + NCCc1ccccc1: ΔH 8.7 kcal/mol
  broken: C-C in NC(CCC1CC1)Cc1ccccc1 82.9, Cl-H in hydrogen chloride, Cl 103.0
  formed: C-Cl in ClCCC1CC1 85.2, C-H in NCCc1ccccc1 92.0